**Deprotonation enthalpies of C=CC1CCC(C(N)=O)C(Br)C1, calculated (isolated molecules, 298.15 K, ±2 kJ/mol)**

{"ion_formed": "C=CC1CCC(C([NH-])=O)C(Br)C1", "atom": "N", "deprotonation_enthalpy_kj_per_mol": 1463.7}